## Geometry, calculated (gas phase, Å, at the energy minimum)

### CP(C)[C@H]1CCCCN1C(=O)O[C@H]1CCC[C@H](N[C@@H]2C[C@@H]2N)CO1, C17H32N3O3P

56
C17H32N3O3P
C -3.48 -1.18 1.65
H -3.49 -3.06 -0.23
H 2.63 4.47 -3.14
O -0.21 -1.69 0.22
N 5.33 4.50 -1.07
C -3.15 -3.43 2.68
H -4.17 -1.13 -1.27
C 3.96 4.79 -1.38
O -1.00 0.00 1.52
H 1.98 4.09 -0.73
C -3.57 1.25 0.18
H -4.74 -2.03 3.16
C -1.19 -1.02 0.90
C 2.86 1.30 -0.87
C 1.37 1.27 -0.57
H -4.16 1.95 -0.42
C -2.47 -4.02 1.42
H 1.66 -2.62 -1.05
C -4.19 -2.38 2.29
H 3.97 3.24 -2.94
N 3.41 2.55 -0.36
H 4.16 -1.89 -0.78
H 4.42 2.54 -0.42
H -1.44 -4.27 1.64
H -3.61 -4.23 3.27
C 3.64 0.13 -0.26
H 2.34 -2.51 0.57
H 1.21 -0.46 1.03
C 3.30 -1.22 -0.89
N -2.39 -1.65 0.79
H -1.76 -3.18 -0.46
H 5.59 4.90 -0.18
C 2.07 -1.93 -0.32
H 2.98 1.24 -1.96
H 3.16 -1.07 -1.96
H -4.92 -2.82 1.60
C -2.53 -3.00 0.28
C 0.99 -0.95 0.08
H -2.40 -2.96 3.31
H -3.11 1.80 0.99
C 2.95 3.73 -1.04
C -5.07 -0.91 -0.71
H -2.79 0.81 -0.44
H -5.71 -0.26 -1.32
C 3.33 3.98 -2.48
O 0.77 0.03 -0.90
H -3.02 -0.59 2.44
H -5.63 -1.83 -0.52
H 1.21 1.50 0.49
H 4.70 0.34 -0.42
P -4.71 -0.02 0.86
H 5.95 4.89 -1.77
H -2.97 -4.93 1.11
H 0.85 2.02 -1.16
H 3.62 5.81 -1.28
H 3.49 0.12 0.82

Rotational constants (GHz): 0.420, 0.094, 0.082

### CP(C)[C@H]1CCCCN1C(=O)O[C@@H]1CCC[C@H](N[C@H]2C[C@H]2N)CO1, C17H32N3O3P

56
C17H32N3O3P
O 0.74 -1.16 -2.38
C -0.65 -1.70 1.39
C -3.30 0.14 -4.87
H -2.71 0.09 -1.46
C -3.95 2.64 -1.53
C 2.61 -1.00 1.97
C 2.77 -0.15 4.26
H -2.05 -1.60 -5.08
C -0.87 0.02 -4.30
C 3.52 0.85 5.08
C -1.22 2.44 -1.01
H 0.71 -2.04 -0.26
H -1.49 -1.02 1.56
H 0.07 -0.50 -4.45
H -0.72 1.08 -4.50
H 2.56 -1.24 -0.18
H 1.73 0.67 2.73
H 1.76 -2.97 1.67
P -2.38 2.30 -2.42
H 3.63 -1.37 1.96
C 0.11 -1.24 0.16
H -3.77 -1.13 -3.21
C 4.18 -0.46 4.70
H -0.22 -2.48 3.34
H 2.10 -2.56 3.33
H -1.08 -2.68 1.16
H 3.88 1.98 3.46
C 0.23 -1.77 2.64
H 1.98 -0.69 4.77
H -4.10 -0.27 -5.49
H -3.92 3.67 -1.16
H 4.93 -0.41 3.93
H 0.20 -0.80 3.15
H -4.80 2.57 -2.21
H -1.69 -0.32 -6.25
C -2.51 0.43 -2.47
C -3.63 -0.06 -3.40
H 4.82 2.37 4.74
C 1.69 -2.16 2.40
O 0.93 -0.14 0.43
N 2.58 0.15 2.87
H -0.24 2.04 -1.28
O -0.85 -0.85 -0.80
H 2.87 0.41 0.38
N -1.24 -0.15 -2.90
C 2.30 -0.49 0.57
H -4.10 1.97 -0.69
H -1.57 1.89 -0.13
H -3.24 1.21 -5.09
H -1.10 3.49 -0.75
H -4.57 0.43 -3.14
H 3.21 0.95 6.11
N 3.88 2.10 4.47
C -0.36 -0.75 -2.07
H 4.33 -1.21 5.46
C -1.97 -0.51 -5.21

Rotational constants (GHz): 0.466, 0.094, 0.088

### COCCC(=O)/N=C/C(C)C, C8H15NO2

26
C8H15NO2
H -1.60 4.17 -0.66
C -1.62 2.28 1.16
H -2.55 2.45 1.70
C 0.43 0.87 1.03
O -1.88 2.17 -0.23
H 2.23 -4.02 0.18
C 1.81 -3.06 0.48
H 2.41 -2.66 1.30
O 1.16 1.82 0.84
C -0.96 1.00 1.60
H 2.82 -1.95 -1.06
H 1.29 0.00 -1.14
C 0.97 -2.66 -1.86
H 0.80 -3.22 0.86
C 1.28 -0.75 -0.34
H -3.27 3.70 -0.28
N 0.85 -0.46 0.82
H 0.96 -1.97 -2.71
C 1.80 -2.11 -0.70
C -2.35 3.38 -0.77
H 1.39 -3.61 -2.20
H -1.56 0.14 1.30
H -0.87 0.97 2.69
H -2.54 3.21 -1.82
H -0.95 3.13 1.34
H -0.06 -2.83 -1.55

Rotational constants (GHz): 2.009, 0.470, 0.429

### COCCC(=O)/N=C\C(C)C, C8H15NO2

26
C8H15NO2
H 0.43 2.43 -1.80
C 1.97 -1.40 -0.70
C -0.92 1.24 -0.53
H -2.39 1.10 -2.12
H 0.62 -2.81 0.19
H 2.66 -0.62 -0.39
H -3.04 1.62 -0.56
H -0.75 -2.28 2.06
H 0.22 1.68 1.26
C 1.36 -2.07 0.51
N 1.03 0.52 -1.90
H -1.01 0.19 -0.27
H 0.72 -2.12 3.05
H -1.52 1.98 1.41
H -2.11 2.75 -1.54
C 0.24 1.41 -1.46
C 0.88 -0.83 -1.58
H 2.52 -2.14 -1.28
H -0.41 -0.76 2.92
C 0.04 -1.59 2.38
C -2.19 1.70 -1.23
O 0.73 -1.06 1.27
C -0.66 2.05 0.74
H 2.13 -2.57 1.11
O -0.01 -1.52 -2.03
H -0.52 3.10 0.50

Rotational constants (GHz): 1.312, 0.849, 0.626